# Bonds broken and formed (calculated, isolated molecules, 298.15 K, bond dissociation enthalpies in kcal/mol, from a machine-learned potential, ±0.5 kcal/mol)

ClCCCl + O -> OCCl + CCl
Broken: C-C in ClCCCl 86.8, O-H in O 118.6
Formed: C-O in OCCl 94.6, C-H in CCl 99.1
ΔH = 205.4 - 193.7 = 11.7 kcal/mol

NCCC(=O)c1cccc(Br)c1 + N -> Nc1cccc(Br)c1 + NCCC=O
Broken: C-C in NCCC(=O)c1cccc(Br)c1 98.1, N-H in N 107.2
Formed: C-N in Nc1cccc(Br)c1 104.5, C-H in NCCC=O 89.6
ΔH = 205.3 - 194.1 = 11.2 kcal/mol

N#CC=CCO + N -> NO + CC=CC#N
Broken: O-C in N#CC=CCO 76.6, N-H in N 107.2
Formed: O-N in NO 63.6, C-H in CC=CC#N 85.7
ΔH = 183.8 - 149.3 = 34.5 kcal/mol

CC(C)C1CCCC([N+](=O)[O-])O1 + OO -> CC(O)C1CCCC([N+](=O)[O-])O1 + CO
Broken: C-C in CC(C)C1CCCC([N+](=O)[O-])O1 89.0, O-O in OO 50.1
Formed: C-O in CC(O)C1CCCC([N+](=O)[O-])O1 95.2, C-O in CO 91.8
ΔH = 139.1 - 187.0 = -47.9 kcal/mol